## Calculated conformers (isolated molecules, atoms numbered as in the SMILES, hydrogens last, machine-learned potential, ±0.4 kJ/mol)

### CO[C@H]1CC[C@H]2CC[C@@](F)(CCO)[C@H]21

conformer	shape	ΔE (kJ/mol)
1	C1-O2-C3-C4 81°; C8-C9-C11-C12 -177°; C9-C11-C12-O13 72°; C11-C12-O13-H32 -45°	0.00
2	C1-O2-C3-C4 82°; C8-C9-C11-C12 -64°; C9-C11-C12-O13 -74°; C11-C12-O13-H32 50°	1.25
3	C1-O2-C3-C4 84°; C8-C9-C11-C12 -171°; C9-C11-C12-O13 -72°; C11-C12-O13-H32 178°	2.25
4	C1-O2-C3-C4 78°; C8-C9-C11-C12 -174°; C9-C11-C12-O13 -74°; C11-C12-O13-H32 -67°	6.10
5	C1-O2-C3-C4 83°; C8-C9-C11-C12 -57°; C9-C11-C12-O13 -179°; C11-C12-O13-H32 66°	7.75

### CO[C@H]1CC[C@H]2CC[C@@](F)(CCO)[C@@H]21

conformer	shape	ΔE (kJ/mol)
1	C1-O2-C3-C4 74°; C8-C9-C11-C12 179°; C9-C11-C12-O13 -87°; C11-C12-O13-H32 81°; hydrogen bond O13-H···O2 1.79 Å	0.00
2	C1-O2-C3-C4 72°; C8-C9-C11-C12 67°; C9-C11-C12-O13 65°; C11-C12-O13-H32 21°; hydrogen bond O13-H···O2 2.00 Å	6.38
3	C1-O2-C3-C4 77°; C8-C9-C11-C12 -170°; C9-C11-C12-O13 75°; C11-C12-O13-H32 -52°	8.92
4	C1-O2-C3-C4 73°; C8-C9-C11-C12 -61°; C9-C11-C12-O13 -73°; C11-C12-O13-H32 47°	10.13
5	C1-O2-C3-C4 73°; C8-C9-C11-C12 82°; C9-C11-C12-O13 -60°; C11-C12-O13-H32 -180°	12.77

### CO[C@H]1CC[C@@H]2CC[C@](F)(CCO)[C@H]21

conformer	shape	ΔE (kJ/mol)
1	C1-O2-C3-C4 73°; C8-C9-C11-C12 157°; C9-C11-C12-O13 60°; C11-C12-O13-H32 -71°; hydrogen bond O13-H···O2 1.87 Å	0.00
2	C1-O2-C3-C4 75°; C8-C9-C11-C12 -172°; C9-C11-C12-O13 -62°; C11-C12-O13-H32 63°; hydrogen bond O13-H···O2 2.07 Å	3.59
3	C1-O2-C3-C4 77°; C8-C9-C11-C12 60°; C9-C11-C12-O13 73°; C11-C12-O13-H32 -46°	12.92